Effects of one substituent, calculated (isolated molecules, 298.15 K, ±0.5 kcal/mol):

Bond dissociation enthalpy:

substituent: molecule; product; bond dissociation enthalpy (kcal/mol)
acetoxy: CC(=O)OCc1cccc(ON=O)c1; CC(=O)OCc1cc[c]c(ON=O)c1 + [H]; 114.1
ethyl: CCCc1cccc(ON=O)c1; CCCc1cc[c]c(ON=O)c1 + [H]; 114.3
isopropyl: CC(C)Cc1cccc(ON=O)c1; CC(C)Cc1cc[c]c(ON=O)c1 + [H]; 114.3
H: Cc1cccc(ON=O)c1; Cc1cc[c]c(ON=O)c1 + [H]; 114.3
carbamoyl: NC(=O)Cc1cccc(ON=O)c1; NC(=O)Cc1cc[c]c(ON=O)c1 + [H]; 115.3

Deprotonation enthalpy:

substituent: molecule; product; deprotonation enthalpy (kcal/mol)
nitro: NC(=O)CCCCC[N+](=O)[O-]; NC(=O)CCCC[CH-][N+](=O)[O-]; 340.8
formyl: NC(=O)CCCCCC=O; NC(=O)CCCC[CH-]C=O; 345.2
acetyl: CC(=O)CCCCCC(N)=O; CC(=O)[CH-]CCCCC(N)=O; 348.2
methylsulfonyl: CS(=O)(=O)CCCCCC(N)=O; CS(=O)(=O)[CH-]CCCCC(N)=O; 355.8
cyano: N#CCCCCCC(N)=O; N#C[CH-]CCCCC(N)=O; 359.8

Proton affinity:

substituent: molecule; product; proton affinity (kcal/mol)
trifluoromethyl: FC(F)(F)c1cccnn1; FC(F)(F)c1ccc[nH+]n1; 208.9
methylsulfonyl: CS(=O)(=O)c1cccnn1; CS(=O)(=O)c1ccc[nH+]n1; 209.5
chloro: Clc1cccnn1; Clc1ccc[nH+]n1; 213.4
methoxy: COc1cccnn1; COc1ccc[nH+]n1; 222.6
amino: Nc1cccnn1; Nc1ccc[nH+]n1; 226.7